**Acidities (computed, gas phase, 298.15 K, machine-learned potential, ±2 kJ/mol)**

**Nc1nc(C2CC2)c[nH]1**

ion formed: atom; deprotonation enthalpy (kJ/mol)
Nc1nc(C2CC2)c[n-]1: N; 1461.0
[NH-]c1nc(C2CC2)c[nH]1: N; 1516.1

**N#CCC1C=COC=C1**

N#C[CH-]C1C=COC=C1: C; 1540.2

**CCNC(=O)C(N)C(C)(C)C**

CC[N-]C(=O)C(N)C(C)(C)C: N; 1487.0
CCNC(=O)[C-](N)C(C)(C)C: C; 1580.6

**COC(=O)c1ccc(C(N)=O)s1**

COC(=O)c1ccc(C([NH-])=O)s1: N; 1447.1

**CC1CC(N)CCCN1**

CC1CC(N)CCC[N-]1: N; 1620.1
CC1CC([NH-])CCCN1: N; 1623.9

**CSC1CCNCC1**

CSC1CC[N-]CC1: N; 1612.0

**CC(=O)Nc1cccc(CCc2ccccc2)c1**

CC(=O)[N-]c1cccc(CCc2ccccc2)c1: N; 1454.3
[CH2-]C(=O)Nc1cccc(CCc2ccccc2)c1: C; 1535.6

**CC(=O)Cc1ccc2ccnc(S(N)(=O)=O)c2c1**

CC(=O)[CH-]c1ccc2ccnc(S(N)(=O)=O)c2c1: C; 1411.9
CC(=O)Cc1ccc2ccnc(S([NH-])(=O)=O)c2c1: N; 1412.8
[CH2-]C(=O)Cc1ccc2ccnc(S(N)(=O)=O)c2c1: C; 1451.3